Bond strengths (computed, gas phase, 298.15 K, from a machine-learned potential, ±0.02 eV)

**C[Si](C)(C)c1ccnc(C(F)F)n1**

bond: radicals formed | bond dissociation enthalpy (eV)
C-Si: methyl radical, [CH3] + C[Si](C)c1ccnc(C(F)F)n1 | 3.978
C-H: C[Si](C)(C)c1ccnc([C](F)F)n1 + hydrogen atom, [H] | 4.111
C-Si: C[Si](C)C + FC(F)c1n[c]ccn1 | 4.256
C-C: C[Si](C)(C)c1ccn[c]n1 + F[CH]F | 4.375
C-H: [CH2][Si](C)(C)c1ccnc(C(F)F)n1 + hydrogen atom, [H] | 4.392
C-H: C[Si](C)(C)c1c[c]nc(C(F)F)n1 + hydrogen atom, [H] | 4.616
C-F: C[Si](C)(C)c1ccnc([CH]F)n1 + fluorine atom, [F] | 4.677
C-H: C[Si](C)(C)c1[c]cnc(C(F)F)n1 + hydrogen atom, [H] | 4.920

**C[Si](C)(C)c1ccncn1**

C-Si: methyl radical, [CH3] + C[Si](C)c1ccncn1 | 4.068
C-Si: C[Si](C)C + [c]1ccncn1 | 4.198
C-H: [CH2][Si](C)(C)c1ccncn1 + hydrogen atom, [H] | 4.391
C-H: C[Si](C)(C)c1c[c]ncn1 + hydrogen atom, [H] | 4.578
C-H: C[Si](C)(C)c1ccn[c]n1 + hydrogen atom, [H] | 4.690
C-H: C[Si](C)(C)c1[c]cncn1 + hydrogen atom, [H] | 4.890

**C[Si](C)(C)c1nccc(C(N)=O)n1**

C-Si: methyl radical, [CH3] + C[Si](C)c1nccc(C(N)=O)n1 | 3.967
C-C: C[Si](C)(C)c1n[c]ccn1 + N[C]=O | 4.249
C-Si: C[Si](C)C + NC(=O)c1ccn[c]n1 | 4.300
C-H: [CH2][Si](C)(C)c1nccc(C(N)=O)n1 + hydrogen atom, [H] | 4.415
C-N: C[Si](C)(C)c1nccc([C]=O)n1 + amino radical, [NH2] | 4.602
C-H: C[Si](C)(C)c1n[c]cc(C(N)=O)n1 + hydrogen atom, [H] | 4.618
C-H: C[Si](C)(C)c1nc[c]c(C(N)=O)n1 + hydrogen atom, [H] | 5.030
N-H: C[Si](C)(C)c1nccc(C([NH])=O)n1 + hydrogen atom, [H] | 5.066

**C[Si](C)(C)c1ncccn1**

C-Si: methyl radical, [CH3] + C[Si](C)c1ncccn1 | 3.955
C-Si: C[Si](C)C + [c]1ncccn1 | 4.255
C-H: [CH2][Si](C)(C)c1ncccn1 + hydrogen atom, [H] | 4.401
C-H: C[Si](C)(C)c1n[c]ccn1 + hydrogen atom, [H] | 4.579
C-H: C[Si](C)(C)c1nc[c]cn1 + hydrogen atom, [H] | 4.913